# Calculated proton affinities (isolated molecules, 298.15 K, ±0.02 eV)

## ONc1cc(S)co1

| ion formed | atom | proton affinity (eV) |
| --- | --- | --- |
| O[NH2+]c1cc(S)co1 | N | 8.574 |
| ONc1cc([SH2+])co1 | S | 8.058 |

## ONc1cc[nH]c1

| ion formed | atom | proton affinity (eV) |
| --- | --- | --- |
| O[NH2+]c1cc[nH]c1 | N | 9.294 |

## ONc1ccc(CC2CCCc3c2ncc2c3NCO2)[nH]1

| ion formed | atom | proton affinity (eV) |
| --- | --- | --- |
| ONc1ccc(CC2CCCc3c2[nH+]cc2c3NCO2)[nH]1 | N | 10.561 |
| O[NH2+]c1ccc(CC2CCCc3c2ncc2c3NCO2)[nH]1 | N | 9.552 |
| ONc1ccc(CC2CCCc3c2ncc2c3[NH2+]CO2)[nH]1 | N | 9.391 |
| ONc1ccc(CC2CCCc3c2ncc2c3NC[OH+]2)[nH]1 | O | 8.453 |

## ONc1ccc(CCc2ncnc3nc[nH]c23)cc1F

| ion formed | atom | proton affinity (eV) |
| --- | --- | --- |
| ONc1ccc(CCc2nc[nH+]c3nc[nH]c23)cc1F | N | 9.962 |
| ONc1ccc(CCc2ncnc3[nH+]c[nH]c23)cc1F | N | 9.922 |
| ONc1ccc(CCc2[nH+]cnc3nc[nH]c23)cc1F | N | 9.856 |
| O[NH2+]c1ccc(CCc2ncnc3nc[nH]c23)cc1F | N | 9.323 |

## ONc1ccc(O)c(CC2CCCCSC2)c1

| ion formed | atom | proton affinity (eV) |
| --- | --- | --- |
| O[NH2+]c1ccc(O)c(CC2CCCCSC2)c1 | N | 9.327 |
| ONc1ccc(O)c(CC2CCCC[SH+]C2)c1 | S | 9.236 |

## ONc1ccc2c(c1)C1CCCCCC1C2

| ion formed | atom | proton affinity (eV) |
| --- | --- | --- |
| O[NH2+]c1ccc2c(c1)C1CCCCCC1C2 | N | 9.302 |

## ONc1cccc(Cl)n1

| ion formed | atom | proton affinity (eV) |
| --- | --- | --- |
| ONc1cccc(Cl)[nH+]1 | N | 9.529 |
| O[NH2+]c1cccc(Cl)n1 | N | 8.800 |

## ONc1cccc(O)c1

| ion formed | atom | proton affinity (eV) |
| --- | --- | --- |
| O[NH2+]c1cccc(O)c1 | N | 9.020 |
| ONc1cccc([OH2+])c1 | O | 7.852 |

## ONc1cccc(O)c1COc1cncnc1

| ion formed | atom | proton affinity (eV) |
| --- | --- | --- |
| ONc1cccc(O)c1COc1cnc[nH+]c1 | N | 9.650 |
| O[NH2+]c1cccc(O)c1COc1cncnc1 | N | 9.127 |
| ONc1cccc(O)c1C[OH+]c1cncnc1 | O | 8.598 |

## ONc1ccccc1CSc1ccccc1

| ion formed | atom | proton affinity (eV) |
| --- | --- | --- |
| O[NH2+]c1ccccc1CSc1ccccc1 | N | 9.429 |
| ONc1ccccc1C[SH+]c1ccccc1 | S | 9.021 |

## ONc1ccccc1O

| ion formed | atom | proton affinity (eV) |
| --- | --- | --- |
| O[NH2+]c1ccccc1O | N | 9.198 |
| ONc1ccccc1[OH2+] | O | 8.288 |

## ONc1cccs1

| ion formed | atom | proton affinity (eV) |
| --- | --- | --- |
| O[NH2+]c1cccs1 | N | 8.834 |